Distorted molecules: computed positions (bohr) and forces (hartree/bohr, ±0.00018); atoms in the order of the SMILES, hydrogens last

C=C[C@H]1CCC[C@@H](ON=O)C1

Energy above the relaxed shape: 0.2092 hartree

{"atoms": ["C", "C", "C", "C", "C", "C", "C", "O", "N", "O", "C", "H", "H", "H", "H", "H", "H", "H", "H", "H", "H", "H", "H", "H"],
 "positions": [[5.502, 0.914, 3.757], [3.371, 1.692, 2.435], [1.022, 0.557, 1.545], [-1.324, 1.719, 2.079], [-3.702, 0.484, 1.325], [-3.728, -0.185, -1.396], [-1.339, -1.601, -2.356], [-1.425, -1.688, -5.047], [0.123, -3.939, -5.718], [0.292, -3.978, -8.063], [1.121, -0.037, -1.433], [6.679, 2.048, 4.026], [5.053, -0.926, 4.525], [3.333, 3.746, 1.565], [1.314, -1.25, 2.384], [-1.124, 1.989, 4.277], [-1.395, 3.565, 1.573], [-3.586, -1.763, 2.425], [-5.007, 1.022, 2.147], [-3.759, 1.728, -2.455], [-5.166, -1.255, -1.866], [-0.987, -3.423, -1.429], [2.865, -1.193, -1.842], [1.074, 1.704, -2.533]],
 "forces": [[-0.2709, -0.1649, -0.0754], [0.0449, 0.0911, -0.0207], [0.0534, -0.0731, -0.062], [-0.019, 0.0079, 0.1103], [0.2427, -0.2058, -0.0817], [0.0735, 0.0742, -0.02], [0.0306, 0.0454, 0.0476], [0.0193, -0.0352, 0.0127], [-0.0139, 0.0299, -0.1048], [-0.0021, -0.0066, 0.0954], [-0.0034, -0.0192, 0.0019], [0.1923, 0.1633, 0.049], [0.0257, -0.0035, 0.009], [0.0152, -0.031, 0.0217], [-0.0229, -0.0296, 0.0094], [-0.0206, -0.0062, -0.0309], [0.0041, 0.0621, -0.0283], [-0.0011, 0.0561, -0.0269], [-0.2373, 0.1089, 0.1237], [-0.0034, -0.0313, 0.0063], [-0.0809, -0.0466, -0.0255], [-0.0162, -0.0042, -0.0115], [-0.0175, 0.0151, -0.0003], [0.0075, 0.0031, 0.0009]]}

CC(=O)C[C@H](C)OC(=O)CCCl

Energy above the relaxed shape: 0.0191 hartree

{"atoms": ["C", "C", "O", "C", "C", "C", "O", "C", "O", "C", "C", "Cl", "H", "H", "H", "H", "H", "H", "H", "H", "H", "H", "H", "H", "H"],
 "positions": [[-3.12, -4.856, -3.923], [-3.653, -2.772, -1.978], [-5.639, -2.65, -0.692], [-1.496, -0.93, -1.601], [-2.046, 1.026, 0.537], [-3.925, 3.023, -0.363], [0.207, 2.247, 0.967], [2.006, 1.092, 2.499], [1.616, -0.98, 3.38], [4.297, 2.626, 2.977], [6.697, 1.019, 2.674], [6.929, -0.042, -0.524], [-1.696, -6.099, -3.263], [-4.822, -5.931, -4.115], [-2.551, -3.953, -5.749], [0.256, -1.942, -1.109], [-1.066, -0.002, -3.365], [-2.711, 0.074, 2.141], [-3.176, 3.987, -2.043], [-5.698, 2.112, -0.88], [-4.106, 4.412, 1.132], [4.343, 4.26, 1.68], [4.304, 3.291, 4.829], [8.357, 2.099, 3.1], [6.519, -0.733, 3.731]],
 "forces": [[-0.0197, 0.0328, -0.0058], [-0.0232, -0.0067, 0.0247], [0.0471, -0.0053, -0.0359], [-0.0093, -0.0004, 0.024], [-0.0152, -0.0137, -0.0594], [0.0116, -0.0044, -0.0031], [0.0636, 0.0258, 0.0303], [-0.0471, -0.0148, -0.0099], [0.0079, 0.0082, -0.0012], [0.0205, 0.001, -0.0436], [-0.0236, -0.0055, -0.009], [0.0029, 0.0019, -0.004], [0.0188, -0.0077, 0.0062], [-0.0097, -0.0057, -0.007], [-0.0036, -0.0109, 0.0151], [-0.0084, -0.003, -0.0008], [-0.0014, 0.0075, -0.0071], [-0.008, -0.0134, 0.0244], [-0.0006, -0.003, 0.0049], [-0.0002, 0.0039, 0.0059], [-0.0082, 0.0023, 0.0004], [0.0003, -0.0079, 0.0064], [-0.0057, 0.0124, 0.0348], [0.0073, 0.0013, 0.0034], [0.0038, 0.0052, 0.0061]]}

COC(=O)[C@H]1CCC=C[C@H]1C(C)(C)C

Energy above the relaxed shape: 0.0222 hartree

{"atoms": ["C", "O", "C", "O", "C", "C", "C", "C", "C", "C", "C", "C", "C", "C", "H", "H", "H", "H", "H", "H", "H", "H", "H", "H", "H", "H", "H", "H", "H", "H", "H", "H", "H", "H"],
 "positions": [[-3.239, 3.13, -5.43], [-1.461, 3.111, -3.293], [-2.149, 1.956, -1.123], [-4.186, 0.976, -0.857], [-0.09, 2.144, 0.846], [-1.157, 3.329, 3.272], [-3.129, 1.681, 4.581], [-2.418, -1.055, 4.538], [-0.525, -1.983, 3.157], [1.186, -0.394, 1.522], [2.393, -1.885, -0.695], [4.058, -0.125, -2.27], [4.102, -3.943, 0.415], [0.439, -3.148, -2.41], [-3.766, 1.06, -5.719], [-5.06, 3.94, -4.618], [-2.519, 3.99, -6.844], [1.343, 3.408, 0.085], [-1.945, 5.189, 2.859], [0.441, 3.623, 4.545], [-4.966, 1.895, 3.671], [-3.355, 2.313, 6.533], [-3.553, -2.338, 5.659], [-0.155, -3.993, 3.238], [2.801, 0.17, 2.698], [2.951, 1.292, -3.271], [5.437, 0.845, -1.077], [5.102, -1.219, -3.672], [5.105, -4.91, -1.102], [5.503, -3.129, 1.69], [3.038, -5.364, 1.455], [-0.656, -1.779, -3.484], [-0.878, -4.307, -1.329], [1.405, -4.365, -3.765]],
 "forces": [[-0.0875, -0.0967, 0.1492], [0.0092, 0.0108, -0.0174], [-0.0062, 0.0014, -0.0107], [-0.0019, -0.0011, 0.0003], [0.0007, 0.0009, -0.0004], [-0.0002, 0.0003, 0.0002], [0.0001, -0.0002, -0.0003], [-0.0003, 0.0001, 0.0003], [0.0001, -0.0004, 0.0002], [-0.0003, -0.0004, -0.0004], [0.0002, -0.0001, 0.0002], [0.0006, 0.0002, -0.0004], [-0.0008, 0.0001, 0.0001], [0.0, -0.0004, 0.0009], [0.0097, 0.0281, -0.0078], [0.0233, -0.0025, -0.0194], [0.0531, 0.0595, -0.0935], [-0.0001, -0.0002, -0.0001], [0.0001, 0.0, -0.0001], [-0.0001, -0.0002, -0.0001], [0.0, 0.0001, 0.0001], [-0.0001, 0.0, 0.0], [0.0001, 0.0, -0.0001], [0.0, 0.0003, -0.0001], [0.0002, 0.0001, 0.0], [0.0, -0.0001, 0.0002], [-0.0003, -0.0002, -0.0002], [-0.0003, 0.0002, 0.0002], [0.0002, -0.0001, -0.0003], [0.0003, 0.0002, 0.0001], [0.0001, 0.0, 0.0], [-0.0002, 0.0003, -0.0002], [0.0002, 0.0003, -0.0003], [0.0, -0.0002, -0.0002]]}